## Reaction enthalpies from bond strengths, computed (gas phase, 298.15 K, bond dissociation enthalpies in kJ/mol, from a machine-learned potential, ±2 kJ/mol)

C#Cc1cc(Br)cc(C(C)C)c1 + ClCl -> Cl + C#Cc1cc(Br)cc(C(C)(C)Cl)c1: ΔH -127 kJ/mol
  broken: H-C in C#Cc1cc(Br)cc(C(C)C)c1 363, Cl-Cl in ClCl 242
  formed: H-Cl in Cl 431, C-Cl in C#Cc1cc(Br)cc(C(C)(C)Cl)c1 301

C#Cc1cc(Br)cc(C(N)=O)c1 + CCl -> C + C#Cc1cc(Br)cc(C(N)=O)c1Cl: ΔH -3 kJ/mol
  broken: H-C in C#Cc1cc(Br)cc(C(N)=O)c1 472, C-Cl in CCl 350
  formed: H-C in C 438, C-Cl in C#Cc1cc(Br)cc(C(N)=O)c1Cl 387

C#Cc1cc(CC)cc(C(=O)OC)c1 + ClCl -> CCCl + C#Cc1cc(Cl)cc(C(=O)OC)c1: ΔH -84 kJ/mol
  broken: C-C in C#Cc1cc(CC)cc(C(=O)OC)c1 431, Cl-Cl in ClCl 242
  formed: C-Cl in CCCl 354, C-Cl in C#Cc1cc(Cl)cc(C(=O)OC)c1 403